Calculated conformers (gas phase, atoms numbered as in the SMILES, hydrogens last, from a machine-learned potential, ±0.004 eV)

COCC(=C=O)CN

| conformer | shape | energy above the lowest (eV) |
| --- | --- | --- |
| 1 | C1-O2-C3-C4 72°; O2-C3-C4-C5 -113°; C3-C4-C7-N8 -71°; C4-C7-N8-H16 52° | 0.000 |
| 2 | C1-O2-C3-C4 70°; O2-C3-C4-C5 -111°; C3-C4-C7-N8 -73°; C4-C7-N8-H16 177° | 0.020 |
| 3 | C1-O2-C3-C4 -72°; O2-C3-C4-C5 109°; C3-C4-C7-N8 -65°; C4-C7-N8-H16 -72° | 0.024 |
| 4 | C1-O2-C3-C4 -178°; O2-C3-C4-C5 -114°; C3-C4-C7-N8 -75°; C4-C7-N8-H16 50° | 0.026 |
| 5 | C1-O2-C3-C4 174°; O2-C3-C4-C5 107°; C3-C4-C7-N8 -64°; C4-C7-N8-H16 171° | 0.054 |

COCC(=C=O)CN(C)C

| conformer | shape | energy above the lowest (eV) |
| --- | --- | --- |
| 1 | C1-O2-C3-C4 72°; O2-C3-C4-C5 -111°; C3-C4-C7-N8 68°; C4-C7-N8-C9 -165° | 0.000 |
| 2 | C1-O2-C3-C4 -173°; O2-C3-C4-C5 -109°; C3-C4-C7-N8 65°; C4-C7-N8-C9 71° | 0.031 |
| 3 | C1-O2-C3-C4 71°; O2-C3-C4-C5 -109°; C3-C4-C7-N8 97°; C4-C7-N8-C9 67° | 0.050 |
| 4 | C1-O2-C3-C4 -174°; O2-C3-C4-C5 -106°; C3-C4-C7-N8 96°; C4-C7-N8-C9 67° | 0.093 |

COCC(=C=O)Cc1ccccc1

| conformer | shape | energy above the lowest (eV) |
| --- | --- | --- |
| 1 | C1-O2-C3-C4 -69°; O2-C3-C4-C5 119°; C3-C4-C7-C8 -61°; C4-C7-C8-C9 -82° | 0.000 |
| 2 | C1-O2-C3-C4 68°; O2-C3-C4-C5 -120°; C3-C4-C7-C8 -84°; C4-C7-C8-C9 -79° | 0.028 |
| 3 | C1-O2-C3-C4 172°; O2-C3-C4-C5 117°; C3-C4-C7-C8 -55°; C4-C7-C8-C9 101° | 0.029 |

COCC(=C=O)Cc1ccncc1

| conformer | shape | energy above the lowest (eV) |
| --- | --- | --- |
| 1 | C1-O2-C3-C4 -70°; O2-C3-C4-C5 121°; C3-C4-C7-C8 -62°; C4-C7-C8-C9 -83° | 0.000 |
| 2 | C1-O2-C3-C4 -68°; O2-C3-C4-C5 118°; C3-C4-C7-C8 84°; C4-C7-C8-C9 78° | 0.022 |
| 3 | C1-O2-C3-C4 171°; O2-C3-C4-C5 118°; C3-C4-C7-C8 -56°; C4-C7-C8-C9 -80° | 0.027 |
| 4 | C1-O2-C3-C4 -172°; O2-C3-C4-C5 -117°; C3-C4-C7-C8 56°; C4-C7-C8-C9 -108° | 0.027 |

COCC(=C=O)N(C)C

| conformer | shape | energy above the lowest (eV) |
| --- | --- | --- |
| 1 | C1-O2-C3-C4 72°; O2-C3-C4-C5 -108°; C3-C4-N7-C8 -80° | 0.000 |
| 2 | C1-O2-C3-C4 175°; O2-C3-C4-C5 105°; C3-C4-N7-C8 85° | 0.022 |
| 3 | C1-O2-C3-C4 -62°; O2-C3-C4-C5 -90°; C3-C4-N7-C8 90° | 0.067 |

COCC(=C=O)P(C)C

| conformer | shape | energy above the lowest (eV) |
| --- | --- | --- |
| 1 | C1-O2-C3-C4 -68°; O2-C3-C4-C5 115°; C3-C4-P7-C8 -42° | 0.000 |
| 2 | C1-O2-C3-C4 -174°; O2-C3-C4-C5 -105°; C3-C4-P7-C8 161° | 0.016 |
| 3 | C1-O2-C3-C4 -66°; O2-C3-C4-C5 -81°; C3-C4-P7-C8 -129° | 0.037 |